Conformers, calculated (gas phase, atoms numbered as in the SMILES, hydrogens last, from a machine-learned potential, ±0.004 eV):

COC(=O)C(=S)Cc1ccc([N+](=O)[O-])cc1

conformer: shape | ΔE (eV)
1: C1-O2-C3-O4 1°; O2-C3-C5-S6 34°; C3-C5-C7-C8 69°; C5-C7-C8-C9 -99°; C10-C11-N12-O13 180° | 0.000
2: C1-O2-C3-O4 -1°; O2-C3-C5-S6 -35°; C3-C5-C7-C8 -69°; C5-C7-C8-C9 -77°; C10-C11-N12-O13 0° | 0.001
3: C1-O2-C3-O4 -2°; O2-C3-C5-S6 -37°; C3-C5-C7-C8 179°; C5-C7-C8-C9 -90°; C10-C11-N12-O13 0° | 0.058
4: C1-O2-C3-O4 0°; O2-C3-C5-S6 -141°; C3-C5-C7-C8 59°; C5-C7-C8-C9 -109°; C10-C11-N12-O13 1° | 0.071

O=[N+]([O-])[C@@]1(S[C@@]23CCC[C@@H]2[C@H](O)NN3)C[C@]23CC[C@H]2O[C@@H]31

1: O1-N2-C4-S5 -173°; N2-C4-S5-C6 80°; C4-S5-C6-C7 98°; C10-C11-O12-H30 -164°; hydrogen bond N13-H···O3 2.15 Å | 0.000
2: O1-N2-C4-S5 -87°; N2-C4-S5-C6 -52°; C4-S5-C6-C7 83°; C10-C11-O12-H30 -151°; hydrogen bond N13-H···O20 2.17 Å | 0.034
3: O1-N2-C4-S5 -71°; N2-C4-S5-C6 -62°; C4-S5-C6-C7 77°; C10-C11-O12-H30 176°; hydrogen bond N14-H···O20 2.00 Å | 0.089
4: O1-N2-C4-S5 90°; N2-C4-S5-C6 -64°; C4-S5-C6-C7 -148°; C10-C11-O12-H30 170° | 0.112
5: O1-N2-C4-S5 -5°; N2-C4-S5-C6 -71°; C4-S5-C6-C7 141°; C10-C11-O12-H30 170° | 0.188

COC(=O)C[C@@H](CO)c1ccc(F)cc1

1: C1-O2-C3-O4 0°; O2-C3-C5-C6 97°; C3-C5-C6-C7 51°; C5-C6-C7-O8 46°; C6-C7-O8-H24 -79°; hydrogen bond O8-H···O4 2.06 Å | 0.000
2: C1-O2-C3-O4 -1°; O2-C3-C5-C6 148°; C3-C5-C6-C7 171°; C5-C6-C7-O8 -177°; C6-C7-O8-H24 -57° | 0.035
3: C1-O2-C3-O4 0°; O2-C3-C5-C6 135°; C3-C5-C6-C7 178°; C5-C6-C7-O8 62°; C6-C7-O8-H24 66° | 0.042
4: C1-O2-C3-O4 3°; O2-C3-C5-C6 85°; C3-C5-C6-C7 64°; C5-C6-C7-O8 -70°; C6-C7-O8-H24 78°; hydrogen bond O8-H···O4 2.07 Å | 0.045
5: C1-O2-C3-O4 -1°; O2-C3-C5-C6 150°; C3-C5-C6-C7 171°; C5-C6-C7-O8 -60°; C6-C7-O8-H24 -178° | 0.053

C=C[C@@H]1CCCN1[C@H](NC(C)=O)c1nc(N(C)C)ns1

1: C1-C2-C3-C4 -129°; C6-N7-C8-N9 47°; N7-C8-N9-C10 100°; C8-N9-C10-C11 169°; N7-C8-C13-N14 148° | 0.000
2: C1-C2-C3-C4 -128°; C6-N7-C8-N9 45°; N7-C8-N9-C10 98°; C8-N9-C10-C11 168°; N7-C8-C13-N14 149° | 0.007
3: C1-C2-C3-C4 -130°; C6-N7-C8-N9 50°; N7-C8-N9-C10 96°; C8-N9-C10-C11 170°; N7-C8-C13-N14 147° | 0.017
4: C1-C2-C3-C4 98°; C6-N7-C8-N9 53°; N7-C8-N9-C10 98°; C8-N9-C10-C11 168°; N7-C8-C13-N14 145° | 0.084
5: C1-C2-C3-C4 2°; C6-N7-C8-N9 50°; N7-C8-N9-C10 98°; C8-N9-C10-C11 170°; N7-C8-C13-N14 144° | 0.123

C=C[C@@H](CO)OC/C=C/Cc1ccccc1

1: C1-C2-C3-C4 108°; C2-C3-C4-O5 179°; C3-C4-O5-H23 -48°; C2-C3-O6-C7 71°; C3-O6-C7-C8 -89°; hydrogen bond O5-H···O6 2.22 Å | 0.000
2: C1-C2-C3-C4 116°; C2-C3-C4-O5 176°; C3-C4-O5-H23 -54°; C2-C3-O6-C7 72°; C3-O6-C7-C8 77° | 0.007
3: C1-C2-C3-C4 125°; C2-C3-C4-O5 63°; C3-C4-O5-H23 52°; C2-C3-O6-C7 71°; C3-O6-C7-C8 78° | 0.030
4: C1-C2-C3-C4 124°; C2-C3-C4-O5 63°; C3-C4-O5-H23 53°; C2-C3-O6-C7 66°; C3-O6-C7-C8 173° | 0.052
5: C1-C2-C3-C4 16°; C2-C3-C4-O5 179°; C3-C4-O5-H23 -50°; C2-C3-O6-C7 81°; C3-O6-C7-C8 174°; hydrogen bond O5-H···O6 2.23 Å | 0.120

C=CCNC(=O)CC(=O)OC

1: C1-C2-C3-N4 120°; C2-C3-N4-C5 87°; C3-N4-C5-O6 5°; N4-C5-C7-C8 35°; C5-C7-C8-O9 -42°; hydrogen bond N4-H···O9 1.99 Å | 0.000
2: C1-C2-C3-N4 -4°; C2-C3-N4-C5 117°; C3-N4-C5-O6 6°; N4-C5-C7-C8 42°; C5-C7-C8-O9 -49°; hydrogen bond N4-H···O9 2.05 Å | 0.001
3: C1-C2-C3-N4 121°; C2-C3-N4-C5 117°; C3-N4-C5-O6 1°; N4-C5-C7-C8 -25°; C5-C7-C8-O9 36°; hydrogen bond N4-H···O9 1.98 Å | 0.007
4: C1-C2-C3-N4 -115°; C2-C3-N4-C5 84°; C3-N4-C5-O6 6°; N4-C5-C7-C8 30°; C5-C7-C8-O9 -34°; hydrogen bond N4-H···O9 1.97 Å | 0.029
5: C1-C2-C3-N4 121°; C2-C3-N4-C5 104°; C3-N4-C5-O6 4°; N4-C5-C7-C8 50°; C5-C7-C8-O9 104° | 0.090